Conformers (computed, isolated molecules, atoms numbered as in the SMILES, hydrogens last, ±0.004 eV):

**C=CC[C@H](C=C)S/C=C\OC(F)(F)F**

conformer: shape | relative energy (eV)
- 1: C1-C2-C3-C4 -120°; C2-C3-C4-C5 -66°; C3-C4-C5-C6 124°; C3-C4-S7-C8 -178°; C4-S7-C8-C9 170° | 0.000
- 2: C1-C2-C3-C4 -126°; C2-C3-C4-C5 -178°; C3-C4-C5-C6 124°; C3-C4-S7-C8 -180°; C4-S7-C8-C9 167° | 0.015
- 3: C1-C2-C3-C4 -115°; C2-C3-C4-C5 60°; C3-C4-C5-C6 125°; C3-C4-S7-C8 -173°; C4-S7-C8-C9 163° | 0.022
- 4: C1-C2-C3-C4 -122°; C2-C3-C4-C5 -173°; C3-C4-C5-C6 -10°; C3-C4-S7-C8 65°; C4-S7-C8-C9 -153° | 0.029
- 5: C1-C2-C3-C4 -7°; C2-C3-C4-C5 -70°; C3-C4-C5-C6 132°; C3-C4-S7-C8 -179°; C4-S7-C8-C9 168° | 0.054

**C=CC[C@H](C=C)S/C=C/[SiH3]**

- 1: C1-C2-C3-C4 121°; C2-C3-C4-C5 -63°; C3-C4-C5-C6 127°; C3-C4-S7-C8 -176°; C4-S7-C8-C9 180° | 0.000
- 2: C1-C2-C3-C4 -126°; C2-C3-C4-C5 -178°; C3-C4-C5-C6 122°; C3-C4-S7-C8 -179°; C4-S7-C8-C9 -176° | 0.007
- 3: C1-C2-C3-C4 -116°; C2-C3-C4-C5 60°; C3-C4-C5-C6 124°; C3-C4-S7-C8 -171°; C4-S7-C8-C9 170° | 0.011
- 4: C1-C2-C3-C4 -125°; C2-C3-C4-C5 -172°; C3-C4-C5-C6 -9°; C3-C4-S7-C8 66°; C4-S7-C8-C9 -161° | 0.023
- 5: C1-C2-C3-C4 -119°; C2-C3-C4-C5 -68°; C3-C4-C5-C6 -14°; C3-C4-S7-C8 67°; C4-S7-C8-C9 -164° | 0.031

**C=CC[C@H](C=C)S/C=C/c1ccccc1**

- 1: C1-C2-C3-C4 122°; C2-C3-C4-C5 -63°; C3-C4-C5-C6 130°; C3-C4-S7-C8 -175°; C4-S7-C8-C9 150° | 0.000
- 2: C1-C2-C3-C4 116°; C2-C3-C4-C5 -172°; C3-C4-C5-C6 -11°; C3-C4-S7-C8 64°; C4-S7-C8-C9 -148° | 0.001
- 3: C1-C2-C3-C4 -127°; C2-C3-C4-C5 -177°; C3-C4-C5-C6 -9°; C3-C4-S7-C8 60°; C4-S7-C8-C9 -140° | 0.007
- 4: C1-C2-C3-C4 -115°; C2-C3-C4-C5 -67°; C3-C4-C5-C6 -16°; C3-C4-S7-C8 65°; C4-S7-C8-C9 -145° | 0.022
- 5: C1-C2-C3-C4 0°; C2-C3-C4-C5 -71°; C3-C4-C5-C6 -10°; C3-C4-S7-C8 64°; C4-S7-C8-C9 -141° | 0.052